## Computed isomers of C11H13NO2 (gas phase, 298.15 K, machine-learned potential, ±0.01 eV)

| isomer | relative enthalpy (eV) |
| --- | --- |
| CC(=O)C/C=N/COc1ccccc1 | 0.000 |
| CC(=O)C/C=N\COc1ccccc1 | 0.168 |